# Effects of one substituent (calculated, gas phase, 298.15 K, ±1.9 kJ/mol)

## Addition of hydrogen cyanide to the carbonyl group with C#N

substituent    molecule          product               reaction enthalpy (kJ/mol)
H              NCCC=O            N#CC(O)CCN            -67.9
fluoromethyl   NCCC(=O)CF        N#CC(O)(CF)CCN        -66.1
cyanomethyl    N#CCC(=O)CCN      N#CCC(O)(C#N)CCN      -62.0
chloromethyl   NCCC(=O)CCl       N#CC(O)(CCl)CCN       -61.5
propargyl      C#CCC(=O)CCN      C#CCC(O)(C#N)CCN      -59.2
hydroxymethyl  NCCC(=O)CO        N#CC(O)(CO)CCN        -55.9
vinyl          C=CC(=O)CCN       C=CC(O)(C#N)CCN       -49.3
phenyl         NCCC(=O)c1ccccc1  N#CC(O)(CCN)c1ccccc1  -47.3

## Addition of methanol to the carbonyl group with CO

substituent     molecule                 product                     reaction enthalpy (kJ/mol)
carboxy         NC(=O)CC(=O)C(=O)O       COC(O)(CC(N)=O)C(=O)O       -75.8
H               NC(=O)CC=O               COC(O)CC(N)=O               -61.8
aminomethyl     NCC(=O)CC(N)=O           COC(O)(CN)CC(N)=O           -53.7
benzyl          NC(=O)CC(=O)Cc1ccccc1    COC(O)(CC(N)=O)Cc1ccccc1    -51.2
trimethylsilyl  C[Si](C)(C)C(=O)CC(N)=O  COC(O)(CC(N)=O)[Si](C)(C)C  -46.8
vinyl           C=CC(=O)CC(N)=O          C=CC(O)(CC(N)=O)OC          -44.0

## Proton affinity

substituent      molecule              product                   proton affinity (kJ/mol)
bromo            O=C(O)N(F)Br          OC(=[OH+])N(F)Br          765.3
H                O=C(O)NF              OC(=[OH+])NF              774.2
ethynyl          C#CN(F)C(=O)O         C#CN(F)C(O)=[OH+]         777.8
methylsulfonyl   CS(=O)(=O)N(F)C(=O)O  CS(=O)(=O)N(F)C(O)=[OH+]  789.6
methoxycarbonyl  COC(=O)N(F)C(=O)O     COC(=O)N(F)C(O)=[OH+]     807.8
2-furyl          O=C(O)N(F)c1ccco1     OC(=[OH+])N(F)c1ccco1     817.0
2-hydroxyethyl   O=C(O)N(F)CCO         OCCN(F)C(O)=[OH+]         853.7